Calculated conformers (isolated molecules, atoms numbered as in the SMILES, hydrogens last, from a machine-learned potential, ±0.4 kJ/mol)

Cl[C@H]1N[C@@H]1c1ccncc1:

conformer	shape	energy above the lowest (kJ/mol)
1	N3-C4-C5-C6 169°	0.00
2	N3-C4-C5-C6 -124°	13.17

17
Cl[C@H]1N[C@@H]1c1ccncc1 conformer 1, 0.00 kJ/mol
Cl -0.66 0.80 -3.76
C 0.18 0.28 -2.32
N 1.13 1.18 -1.70
C -0.16 0.92 -1.03
C -0.12 0.15 0.24
C -1.26 0.05 1.04
C -1.20 -0.72 2.20
N -0.10 -1.37 2.60
C 0.98 -1.26 1.83
C 1.02 -0.53 0.65
H 0.47 -0.76 -2.37
H 1.11 2.08 -2.15
H -0.92 1.69 -1.09
H -2.17 0.56 0.77
H -2.07 -0.81 2.84
H 1.86 -1.79 2.17
H 1.93 -0.46 0.07

17
Cl[C@H]1N[C@@H]1c1ccncc1 conformer 2, 13.17 kJ/mol
Cl -1.01 2.02 3.29
C -0.57 0.71 2.21
N -1.63 -0.19 1.82
C -1.02 0.71 0.81
C -0.15 0.15 -0.25
C 1.16 0.59 -0.44
C 1.92 0.04 -1.46
N 1.48 -0.92 -2.28
C 0.22 -1.34 -2.10
C -0.62 -0.84 -1.11
H 0.40 0.31 2.45
H -1.26 -1.13 1.73
H -1.69 1.50 0.51
H 1.57 1.36 0.20
H 2.94 0.36 -1.61
H -0.12 -2.11 -2.77
H -1.63 -1.23 -1.01

C[Si](C)(C)CSCc1ccc(N)cc1:

conformer	shape	energy above the lowest (kJ/mol)
1	C1-Si2-C5-S6 -171°; Si2-C5-S6-C7 -165°; C5-S6-C7-C8 60°; S6-C7-C8-C9 -114°; C10-C11-N12-H30 -27°	0.00
2	C1-Si2-C5-S6 69°; Si2-C5-S6-C7 -167°; C5-S6-C7-C8 59°; S6-C7-C8-C9 -114°; C10-C11-N12-H30 156°	0.11
3	C1-Si2-C5-S6 -179°; Si2-C5-S6-C7 180°; C5-S6-C7-C8 59°; S6-C7-C8-C9 -107°; C10-C11-N12-H30 155°	0.29
4	C1-Si2-C5-S6 -64°; Si2-C5-S6-C7 -90°; C5-S6-C7-C8 -57°; S6-C7-C8-C9 117°; C10-C11-N12-H30 -27°	4.26
5	C1-Si2-C5-S6 -61°; Si2-C5-S6-C7 -180°; C5-S6-C7-C8 180°; S6-C7-C8-C9 -89°; C10-C11-N12-H30 28°	5.01